Calculated positions (Å) and forces (eV/Å, ±0.009), distorted molecules. Atoms in the order of the SMILES, hydrogens last

O=C(O)CC/C(O)=C/C1CCC1:

Energy above the relaxed shape: 4.275 eV

atom x y z Fx Fy Fz
O1 2.700 0.543 2.856 1.099 -3.233 -6.021
C2 3.282 0.023 1.694 -1.958 5.008 9.384
O3 4.498 0.443 1.605 3.596 0.097 -1.615
C4 2.725 -0.908 0.694 -1.069 3.767 3.439
C5 1.387 -1.269 1.064 -3.767 -3.954 -3.521
C6 0.279 -0.334 0.727 1.713 0.979 2.231
O7 0.169 0.772 1.489 2.026 0.724 2.369
C8 -0.586 -0.479 -0.219 -0.410 -3.510 -2.507
C9 -1.611 0.421 -0.579 -3.539 0.840 -3.962
C10 -3.182 -0.090 -0.816 0.959 3.077 3.321
C11 -3.334 0.857 -2.016 3.469 2.104 3.837
C12 -1.702 0.838 -2.218 -4.415 0.829 5.481
H13 5.010 0.996 2.299 -2.639 -1.402 -1.120
H14 2.818 -0.368 -0.141 0.040 1.605 -3.822
H15 3.386 -1.620 0.713 3.432 -4.484 -0.337
H16 1.077 -2.233 0.369 0.921 2.065 1.599
H17 1.271 -1.656 2.028 0.166 -0.246 1.673
H18 0.924 0.754 2.185 -1.466 0.160 -1.365
H19 -0.492 -1.449 -0.783 -0.260 1.150 0.367
H20 -1.663 1.340 -0.059 0.232 0.759 0.827
H21 -3.090 -1.098 -1.059 -0.445 -1.801 -0.324
H22 -3.824 0.160 0.176 1.159 -1.055 -2.488
H23 -3.851 0.527 -2.810 -2.134 -0.826 -2.685
H24 -3.643 1.881 -1.593 0.273 -1.482 -1.096
H25 -1.531 0.001 -2.725 1.472 -2.937 -2.602
H26 -1.360 1.774 -2.447 1.545 1.761 -1.064

N#CCC#CCF:

Energy above the relaxed shape: 1.563 eV

atom x y z Fx Fy Fz
N1 -3.094 -1.558 -0.040 -5.787 -3.029 -3.859
C2 -2.243 -1.144 0.520 2.642 1.758 2.046
C3 -1.228 -0.551 1.216 4.108 1.991 3.478
C4 -0.134 -0.047 0.376 5.460 1.888 -4.796
C5 0.842 0.303 -0.412 -6.983 -1.903 5.532
C6 1.811 0.869 -1.277 4.512 -5.820 4.165
F7 2.904 1.370 -0.442 -1.440 -0.450 -1.663
H8 -1.491 0.306 1.902 -0.473 -0.887 -0.883
H9 -0.761 -1.267 1.932 -0.406 0.173 -0.478
H10 1.466 1.524 -1.879 -2.028 4.993 -3.843
H11 2.159 -0.038 -1.855 0.395 1.286 0.300